Conformers, computed (isolated molecules, atoms numbered as in the SMILES, hydrogens last, ±0.1 kcal/mol):

**C[Si](C)(C)c1cc2c(cn1)C[C@@H](Cl)[C@@H]2Cl**

{"conformer": "1", "shape": "C1-Si2-C5-C6 0°", "relative_energy_kcal_per_mol": 0.00}
{"conformer": "2", "shape": "C1-Si2-C5-C6 0°", "relative_energy_kcal_per_mol": 0.66}

**C[Si](C)(C)c1cc2ccccc2c(/N=C/c2nncc(F)n2)n1**

{"conformer": "1", "shape": "C1-Si2-C5-C6 -2°; C12-C13-N14-C15 152°; N14-C15-C16-N17 -179°", "relative_energy_kcal_per_mol": 0.00}
{"conformer": "2", "shape": "C1-Si2-C5-C6 177°; C12-C13-N14-C15 -160°; N14-C15-C16-N17 176°", "relative_energy_kcal_per_mol": 1.30}

**C[Si](C)(C)c1cc2nc3n[nH]nc3cc2c([N+](=O)[O-])c1SCC#N**

{"conformer": "1", "shape": "C1-Si2-C5-C6 -2°; C15-C16-N17-O18 99°; C16-C20-S21-C22 78°; C20-S21-C22-C23 44°", "relative_energy_kcal_per_mol": 0.00}
{"conformer": "2", "shape": "C1-Si2-C5-C6 -121°; C15-C16-N17-O18 102°; C16-C20-S21-C22 87°; C20-S21-C22-C23 165°", "relative_energy_kcal_per_mol": 0.67}

**C[Si](C)(C)c1cc2ncnnc2cc1[C@@](N)(O)S(N)(=O)=O**

{"conformer": "1", "shape": "C1-Si2-C5-C6 4°; C13-C14-C15-N16 41°; C14-C15-N16-H34 61°; C14-C15-O17-H36 169°; C14-C15-S18-N19 -53°; hydrogen bond O17-H···O21 2.23 Å", "relative_energy_kcal_per_mol": 0.00}
{"conformer": "2", "shape": "C1-Si2-C5-C6 10°; C13-C14-C15-N16 34°; C14-C15-N16-H34 56°; C14-C15-O17-H36 176°; C14-C15-S18-N19 -162°", "relative_energy_kcal_per_mol": 0.36}
{"conformer": "3", "shape": "C1-Si2-C5-C6 12°; C13-C14-C15-N16 31°; C14-C15-N16-H34 -57°; C14-C15-O17-H36 171°; C14-C15-S18-N19 87°; hydrogen bond O17-H···O21 2.29 Å", "relative_energy_kcal_per_mol": 1.17}
{"conformer": "4", "shape": "C1-Si2-C5-C6 -121°; C13-C14-C15-N16 68°; C14-C15-N16-H34 59°; C14-C15-O17-H36 178°; C14-C15-S18-N19 -164°", "relative_energy_kcal_per_mol": 2.32}
{"conformer": "5", "shape": "C1-Si2-C5-C6 104°; C13-C14-C15-N16 89°; C14-C15-N16-H34 -179°; C14-C15-O17-H36 63°; C14-C15-S18-N19 -178°", "relative_energy_kcal_per_mol": 2.84}

**C[Si](C)(C)c1cc2nncc(C(F)F)c2nc1CCO**

{"conformer": "1", "shape": "C1-Si2-C5-C6 -10°; C10-C11-C12-F13 -8°; N16-C17-C18-C19 -10°; C17-C18-C19-O20 69°; C18-C19-O20-H37 -64°; hydrogen bond O20-H···N16 2.15 Å", "relative_energy_kcal_per_mol": 0.00}
{"conformer": "2", "shape": "C1-Si2-C5-C6 -8°; C10-C11-C12-F13 -109°; N16-C17-C18-C19 -4°; C17-C18-C19-O20 -64°; C18-C19-O20-H37 70°; hydrogen bond O20-H···N16 2.22 Å", "relative_energy_kcal_per_mol": 0.07}
{"conformer": "3", "shape": "C1-Si2-C5-C6 108°; C10-C11-C12-F13 123°; N16-C17-C18-C19 -12°; C17-C18-C19-O20 69°; C18-C19-O20-H37 -69°; hydrogen bond O20-H···N16 2.17 Å", "relative_energy_kcal_per_mol": 1.46}
{"conformer": "4", "shape": "C1-Si2-C5-C6 -6°; C10-C11-C12-F13 98°; N16-C17-C18-C19 78°; C17-C18-C19-O20 174°; C18-C19-O20-H37 69°", "relative_energy_kcal_per_mol": 2.33}
{"conformer": "5", "shape": "C1-Si2-C5-C6 114°; C10-C11-C12-F13 99°; N16-C17-C18-C19 73°; C17-C18-C19-O20 -177°; C18-C19-O20-H37 -70°", "relative_energy_kcal_per_mol": 3.14}

**C[Si](C)(C)c1ccc(B(O)O)cc1/N=N/c1cc(O)ccc1Br**

{"conformer": "1", "shape": "C1-Si2-C5-C6 117°; C7-C8-B9-O10 3°; C8-B9-O10-H35 -180°; C8-B9-O11-H36 0°; C12-C13-N14-N15 2°", "relative_energy_kcal_per_mol": 0.00}
{"conformer": "2", "shape": "C1-Si2-C5-C6 0°; C7-C8-B9-O10 2°; C8-B9-O10-H35 -180°; C8-B9-O11-H36 0°; C12-C13-N14-N15 -1°", "relative_energy_kcal_per_mol": 0.61}
{"conformer": "3", "shape": "C1-Si2-C5-C6 115°; C7-C8-B9-O10 0°; C8-B9-O10-H35 180°; C8-B9-O11-H36 -180°; C12-C13-N14-N15 9°", "relative_energy_kcal_per_mol": 2.80}
{"conformer": "4", "shape": "C1-Si2-C5-C6 114°; C7-C8-B9-O10 0°; C8-B9-O10-H35 180°; C8-B9-O11-H36 180°; C12-C13-N14-N15 12°", "relative_energy_kcal_per_mol": 2.85}
{"conformer": "5", "shape": "C1-Si2-C5-C6 117°; C7-C8-B9-O10 -154°; C8-B9-O10-H35 4°; C8-B9-O11-H36 5°; C12-C13-N14-N15 1°", "relative_energy_kcal_per_mol": 3.58}